Conformers of N=C(CS)C(F)(F)F, calculated (gas phase, atoms numbered as in the SMILES, hydrogens last, machine-learned potential, ±0.1 kcal/mol)

conformer: shape | energy above the lowest (kcal/mol)
1: N1-C2-C3-S4 -6°; C2-C3-S4-H12 -74°; N1-C2-C5-F6 114° | 0.00
2: N1-C2-C3-S4 92°; C2-C3-S4-H12 75°; N1-C2-C5-F6 114° | 1.07
3: N1-C2-C3-S4 1°; C2-C3-S4-H12 180°; N1-C2-C5-F6 122° | 2.48
4: N1-C2-C3-S4 90°; C2-C3-S4-H12 -64°; N1-C2-C5-F6 -9° | 2.98